Isomers of C8H12N2Si (computed, gas phase, 298.15 K, ±0.009 eV)

isomer: relative enthalpy (eV)
C/N=C(\C[SiH3])c1ccncc1: 0.000
C/N=C(/C[SiH3])c1ccncc1: 0.081